## Computed bond dissociation enthalpy by substituent (isolated molecules, 298.15 K, ±0.02 eV)

substituent,molecule,product,bond dissociation enthalpy (eV)
ethyl,CCc1ncccc1C#N,CCc1n[c]ccc1C#N + [H],4.665
methyl,Cc1ncccc1C#N,Cc1n[c]ccc1C#N + [H],4.670
4-(trifluoromethyl)phenyl,N#Cc1cccnc1-c1ccc(C(F)(F)F)cc1,N#Cc1cc[c]nc1-c1ccc(C(F)(F)F)cc1 + [H],4.670
benzyl,N#Cc1cccnc1Cc1ccccc1,N#Cc1cc[c]nc1Cc1ccccc1 + [H],4.671
diazomethyl,N#Cc1cccnc1C=[N+]=[N-],N#Cc1cc[c]nc1C=[N+]=[N-] + [H],4.675
methylthio,CSc1ncccc1C#N,CSc1n[c]ccc1C#N + [H],4.681
methoxycarbonyl,COC(=O)c1ncccc1C#N,COC(=O)c1n[c]ccc1C#N + [H],4.687
H,N#Cc1cccnc1,N#Cc1cc[c]nc1 + [H],4.687
dihydroxyboryl,N#Cc1cccnc1B(O)O,N#Cc1cc[c]nc1B(O)O + [H],4.688
azidocarbonyl,N#Cc1cccnc1C(=O)N=[N+]=[N-],N#Cc1cc[c]nc1C(=O)N=[N+]=[N-] + [H],4.699
nitrosooxy,N#Cc1cccnc1ON=O,N#Cc1cc[c]nc1ON=O + [H],4.705
cyano,N#Cc1cccnc1C#N,N#Cc1cc[c]nc1C#N + [H],4.726
hydroxy,N#Cc1cccnc1O,N#Cc1cc[c]nc1O + [H],4.729
fluoro,N#Cc1cccnc1F,N#Cc1cc[c]nc1F + [H],4.744
carboxy,N#Cc1cccnc1C(=O)O,N#Cc1cc[c]nc1C(=O)O + [H],4.762
hydroperoxy,N#Cc1cccnc1OO,N#Cc1cc[c]nc1OO + [H],4.784

substituent,molecule,product,bond dissociation enthalpy (eV)
4-(trifluoromethyl)phenyl,CS(=O)(=O)C(N)Cc1ccc(C(F)(F)F)cc1,CS(=O)(=O)C(N)[CH]c1ccc(C(F)(F)F)cc1 + [H],3.937
methylthio,CSCC(N)S(C)(=O)=O,CS[CH]C(N)S(C)(=O)=O + [H],3.981
formyl,CS(=O)(=O)C(N)CC=O,CS(=O)(=O)C(N)[CH]C=O + [H],4.001
methoxymethyl,COCCC(N)S(C)(=O)=O,COC[CH]C(N)S(C)(=O)=O + [H],4.344
H,CC(N)S(C)(=O)=O,[CH2]C(N)S(C)(=O)=O + [H],4.407
trifluoromethyl,CS(=O)(=O)C(N)CC(F)(F)F,CS(=O)(=O)C(N)[CH]C(F)(F)F + [H],4.488